**Proton affinity by substituent (computed, isolated molecules, 298.15 K, from a machine-learned potential, ±0.02 eV)**

{"substituent": "formyl", "molecule": "O=CNC(B(O)O)C(=O)O", "product": "O=CNC(B(O)O)C(O)=[OH+]", "proton_affinity_ev": 8.447}
{"substituent": "trifluoromethoxy", "molecule": "O=C(O)C(NOC(F)(F)F)B(O)O", "product": "OB(O)C(NOC(F)(F)F)C(O)=[OH+]", "proton_affinity_ev": 8.530}
{"substituent": "methylsulfonyl", "molecule": "CS(=O)(=O)NC(B(O)O)C(=O)O", "product": "CS(=O)(=O)NC(B(O)O)C(O)=[OH+]", "proton_affinity_ev": 8.538}
{"substituent": "fluoro", "molecule": "O=C(O)C(NF)B(O)O", "product": "OB(O)C(NF)C(O)=[OH+]", "proton_affinity_ev": 8.552}
{"substituent": "mercapto", "molecule": "O=C(O)C(NS)B(O)O", "product": "OB(O)C(NS)C(O)=[OH+]", "proton_affinity_ev": 8.703}
{"substituent": "4-methylphenyl", "molecule": "Cc1ccc(NC(B(O)O)C(=O)O)cc1", "product": "Cc1ccc(NC(B(O)O)C(O)=[OH+])cc1", "proton_affinity_ev": 8.866}
{"substituent": "2-thienyl", "molecule": "O=C(O)C(Nc1cccs1)B(O)O", "product": "OB(O)C(Nc1cccs1)C(O)=[OH+]", "proton_affinity_ev": 8.952}

{"substituent": "trifluoromethyl", "molecule": "OC(Cc1ccccc1)CC(F)(F)F", "product": "[OH2+]C(Cc1ccccc1)CC(F)(F)F", "proton_affinity_ev": 8.392}
{"substituent": "bromo", "molecule": "OC(CBr)Cc1ccccc1", "product": "[OH2+]C(CBr)Cc1ccccc1", "proton_affinity_ev": 8.485}
{"substituent": "nitrooxy", "molecule": "O=[N+]([O-])OCC(O)Cc1ccccc1", "product": "O=[N+]([O-])OCC([OH2+])Cc1ccccc1", "proton_affinity_ev": 8.520}
{"substituent": "ethynyl", "molecule": "C#CCC(O)Cc1ccccc1", "product": "C#CCC([OH2+])Cc1ccccc1", "proton_affinity_ev": 8.653}
{"substituent": "ethyl", "molecule": "CCCC(O)Cc1ccccc1", "product": "CCCC([OH2+])Cc1ccccc1", "proton_affinity_ev": 8.669}
{"substituent": "isopropyl", "molecule": "CC(C)CC(O)Cc1ccccc1", "product": "CC(C)CC([OH2+])Cc1ccccc1", "proton_affinity_ev": 8.697}
{"substituent": "cyclopropyl", "molecule": "OC(Cc1ccccc1)CC1CC1", "product": "[OH2+]C(Cc1ccccc1)CC1CC1", "proton_affinity_ev": 8.841}
{"substituent": "methoxy", "molecule": "COCC(O)Cc1ccccc1", "product": "COCC([OH2+])Cc1ccccc1", "proton_affinity_ev": 8.870}
{"substituent": "methylsulfonyl", "molecule": "CS(=O)(=O)CC(O)Cc1ccccc1", "product": "CS(=O)(=O)CC([OH2+])Cc1ccccc1", "proton_affinity_ev": 8.873}
{"substituent": "carboxy", "molecule": "O=C(O)CC(O)Cc1ccccc1", "product": "O=C(O)CC([OH2+])Cc1ccccc1", "proton_affinity_ev": 8.957}
{"substituent": "benzyl", "molecule": "OC(CCc1ccccc1)Cc1ccccc1", "product": "[OH2+]C(CCc1ccccc1)Cc1ccccc1", "proton_affinity_ev": 8.998}
{"substituent": "hydroxymethyl", "molecule": "OCCC(O)Cc1ccccc1", "product": "OCCC([OH2+])Cc1ccccc1", "proton_affinity_ev": 9.216}